Heats of reaction (calculated, isolated molecules, 298.15 K, from a machine-learned potential, ±0.04 eV)

reaction: heat of reaction (eV)
- CN(CF)c1onc(C(N)=O)c1C(F)(F)F + C ⇌ Cc1noc(N(C)CF)c1C(F)(F)F + NC=O: 0.145
- CS(=O)C=CC=CC(C)(C)C + Br ⇌ CS(=O)C(Br)CC=CC(C)(C)C: -0.523
- C=Cc1cccc(C=CCOC(C)=O)c1 + ClCl ⇌ C=Cc1cccc(C=CC(Cl)OC(C)=O)c1 + Cl: -1.262